Computed geometry (isolated molecules, Å, at the energy minimum)

O=C[C@H]1CC[C@@H](C(F)F)C1=O, C7H8F2O2

19
O=C[C@H]1CC[C@@H](C(F)F)C1=O
H 1.670 -1.629 -0.890
H -0.613 -2.367 0.521
C 1.238 0.369 -0.104
H 2.201 0.764 0.206
H 0.406 0.802 1.853
C -0.967 -0.262 0.639
H -2.025 -1.698 -1.434
H 1.046 0.702 -1.124
H 1.630 -1.528 0.876
O -2.126 -0.168 0.955
F 0.467 3.139 0.753
C -0.476 2.187 0.527
H -1.352 2.414 1.131
C 0.095 0.822 0.803
C 1.170 -1.164 -0.044
C -0.321 -1.471 -0.032
O -0.280 -1.594 -2.434
F -0.834 2.283 -0.781
C -0.928 -1.601 -1.420

Rotational constants (GHz): 1.769, 0.783, 0.744

CN(c1cnc2c(c1)CCCN2)c1cccc2ncccc12, C18H18N4

40
CN(c1cnc2c(c1)CCCN2)c1cccc2ncccc12
H 5.128 -0.541 -0.883
N -0.325 2.153 -0.256
H -1.896 -2.681 -0.548
H -2.169 -4.579 1.159
H 0.560 2.058 -4.764
N -1.304 0.290 2.769
C -0.900 -0.235 0.075
C -1.428 -2.683 0.437
C -1.398 3.113 -0.475
C 2.273 0.955 0.117
C 0.080 2.138 -2.666
C -1.474 -0.940 2.278
H -0.866 2.624 -2.849
C -0.927 1.253 1.929
C 0.898 1.804 -3.769
C -2.238 -3.523 1.418
H -3.290 -3.235 1.379
C 2.085 1.149 -3.596
H -0.677 -3.605 2.893
H -1.758 -1.631 4.131
H -2.293 -3.896 3.545
C -0.716 1.055 0.570
H -1.808 3.401 0.489
H 3.933 0.140 1.190
C 1.735 1.201 -1.167
H -0.437 -3.129 0.311
C 2.526 0.835 -2.286
H 2.717 0.868 -4.425
C -1.267 -1.264 0.924
C 3.491 0.338 0.225
C -1.729 -3.298 2.832
H -0.737 -0.439 -0.977
N 3.730 0.206 -2.164
N -1.904 -1.900 3.172
H -0.997 3.999 -0.963
C 4.173 -0.035 -0.952
H 1.730 1.262 0.997
H -2.213 2.704 -1.083
H -0.774 2.236 2.360
C 0.465 1.833 -1.379

Rotational constants (GHz): 0.487, 0.191, 0.171